A relaxed molecule: computed positions (Å); atoms in no particular order

atom,x (Å),y (Å),z (Å)
H1,-0.519,3.381,1.485
H2,-2.874,0.132,2.422
Cl3,0.815,1.931,2.734
C4,0.944,-0.292,-1.366
H5,-1.209,0.339,3.210
C6,-0.335,2.309,1.417
H7,-2.341,1.819,0.771
C8,1.101,-1.754,-1.370
H9,0.690,-2.006,-3.518
C10,-1.620,1.553,1.536
H11,0.915,-2.252,-0.425
H12,0.613,-3.561,-2.541
C13,0.591,0.377,-0.266
H14,1.131,0.222,-2.302
S15,0.416,2.115,-0.215
O16,2.236,-2.266,-2.085
C17,0.933,-2.529,-2.601
H18,0.421,-0.138,0.673
C19,-1.911,0.622,2.440

Bonds of each atom but hydrogen, with their lengths:
Cl3: C6 1.789
C4: C8 1.470, C13 1.335, H14 1.084
C6: H1 1.090, Cl3 1.789, C10 1.496, S15 1.807
C8: C4 1.470, H11 1.084, O16 1.436, C17 1.464
C10: C6 1.496, H7 1.084, C19 1.330
C13: C4 1.335, S15 1.748, H18 1.084
S15: C6 1.807, C13 1.748
O16: C8 1.436, C17 1.426
C17: C8 1.464, H9 1.083, H12 1.082, O16 1.426
C19: H2 1.081, H5 1.080, C10 1.330

Double bonds: C4=C13, C10=C19

C6 [C@@H]: H1, Cl3, S15 clockwise seen from C10
C13=C4 E: S15 and C8 on opposite sides

SMILES: C=C[C@@H](Cl)S/C=C/[C@H]1CO1

Atoms in the order of the SMILES: C19, C10, C6, Cl3, S15, C13, C4, C8, C17, O16